Bond strengths, computed (isolated molecules, 298.15 K, some bonds left out, ±0.5 kcal/mol)

CP(C)C1NC1CCO

bond,radicals formed,bond dissociation enthalpy (kcal/mol)
O-H,CP(C)C1NC1CC[O] + hydrogen atom ([H]),106.8
C-H,CP(C)C1N[C]1CCO + hydrogen atom ([H]),104.4
C-C,CP(C)C1[CH]N1 + [CH2]CO,98.7
C-H,[CH2]P(C)C1NC1CCO + hydrogen atom ([H]),98.1
C-H,CP(C)C1NC1[CH]CO + hydrogen atom ([H]),98.1
C-H,CP(C)[C]1NC1CCO + hydrogen atom ([H]),98.0
C-H,CP(C)C1NC1C[CH]O + hydrogen atom ([H]),97.0
C-O,[CH2]CC1NC1P(C)C + hydroxyl radical ([OH]),96.3
N-H,CP(C)C1[N]C1CCO + hydrogen atom ([H]),95.1
C-C,[CH2]C1NC1P(C)C + [CH2]O,86.6
C-P,C[P]C + OCCC1[CH]N1,79.1
C-P,methyl radical ([CH3]) + C[P]C1NC1CCO,74.3

CP(C)N(C=O)C(=O)O

bond,radicals formed,bond dissociation enthalpy (kcal/mol)
C-O,CP(C)N([C]=O)C=O + hydroxyl radical ([OH]),110.2
C-H,[CH2]P(C)N(C=O)C(=O)O + hydrogen atom ([H]),99.6
C-H,CP(C)N([C]=O)C(=O)O + hydrogen atom ([H]),98.2
N-P,C[P]C + O=C[N]C(=O)O,96.0
C-N,CP(C)[N]C=O + O=[C]O,87.7
C-N,CP(C)[N]C(=O)O + formyl radical ([CH]=O),83.7
C-P,methyl radical ([CH3]) + C[P]N(C=O)C(=O)O,76.8

COCCC(=O)C=[N+]=[N-]

bond,radicals formed,bond dissociation enthalpy (kcal/mol)
C-H,COCCC(=O)[C]=[N+]=[N-] + hydrogen atom ([H]),102.5
C-H,CO[CH]CC(=O)C=[N+]=[N-] + hydrogen atom ([H]),96.9
C-H,COC[CH]C(=O)C=[N+]=[N-] + hydrogen atom ([H]),96.8
C-H,[CH2]OCCC(=O)C=[N+]=[N-] + hydrogen atom ([H]),95.5
C-C,COCC[C]=O + [CH]=[N+]=[N-],87.3
C-O,methoxy radical (C[O]) + [CH2]CC(=O)C=[N+]=[N-],83.7
C-O,methyl radical ([CH3]) + [N-]=[N+]=CC(=O)CC[O],83.0
C-C,[CH2]COC + [N-]=[N+]=C[C]=O,82.3
C-C,[CH2]OC + [CH2]C(=O)C=[N+]=[N-],79.6

NC(=O)CC(=O)C=CCS

bond,radicals formed,bond dissociation enthalpy (kcal/mol)
N-H,[NH]C(=O)CC(=O)C=CCS + hydrogen atom ([H]),114.2
C-H,NC(=O)CC(=O)[C]=CCS + hydrogen atom ([H]),109.8
C-H,NC(=O)CC(=O)C=[C]CS + hydrogen atom ([H]),108.9
C-N,amino radical ([NH2]) + O=[C]CC(=O)C=CCS,101.2
C-C,NC(=O)C[C]=O + [CH]=CCS,98.2
C-C,[CH]=CC(=O)CC(N)=O + [CH2]S,95.5
C-H,NC(=O)[CH]C(=O)C=CCS + hydrogen atom ([H]),91.7
S-H,NC(=O)CC(=O)C=CC[S] + hydrogen atom ([H]),87.7
C-C,N[C]=O + [CH2]C(=O)C=CCS,82.8
C-C,[CH2]C(N)=O + O=[C]C=CCS,81.2
C-H,NC(=O)CC(=O)C=C[CH]S + hydrogen atom ([H]),78.1
C-S,[CH2]C=CC(=O)CC(N)=O + sulfanyl radical ([SH]),57.8